Geometry of CC(=O)O/N=C/[C@H]1C[C@@H](N)CCN1, C8H15N3O2, computed (isolated molecules, Å, at the energy minimum):

Rotational constants (GHz): 2.072, 0.284, 0.269

28
C8H15N3O2
H -1.383 0.442 -2.413
H 1.993 -0.956 -0.623
H -1.109 -3.301 4.584
H 0.431 1.006 -3.945
O 0.290 -1.376 5.398
C 0.606 1.056 -2.871
H -0.764 3.291 -2.417
H -2.235 2.643 -2.181
H -1.742 -2.301 3.248
C -0.848 -2.678 3.737
H 0.662 -1.077 -2.658
O 0.441 -0.618 3.349
C -0.015 -1.544 4.254
C 0.534 0.012 1.251
N 1.491 -0.136 -0.936
H -0.431 -0.896 -0.394
H 1.174 0.803 1.634
H 0.125 2.102 -0.359
H 1.261 1.910 -2.675
C 0.230 -0.037 -0.209
C 1.283 -0.211 -2.381
H -1.443 1.319 -0.114
H -0.295 -3.249 2.996
C -0.489 1.241 -0.641
H 2.254 -0.335 -2.858
N 0.040 -0.876 2.017
N -1.345 2.492 -2.641
C -0.717 1.271 -2.152